# Geometry (calculated, gas phase, Å, at the energy minimum)

## CC(=O)O/C=C\[C@@H]1C[C@@H]1C(C)=O, C9H12O3

24
C9H12O3
C -4.141 0.128 1.270
C -3.422 -0.536 0.137
O -3.869 -1.384 -0.583
O -2.163 -0.033 0.024
C -1.375 -0.530 -1.002
C -0.124 -0.103 -1.147
C 0.515 0.893 -0.273
C 1.578 1.801 -0.801
C 1.979 0.728 0.169
C 2.752 -0.437 -0.338
C 3.440 -1.277 0.704
O 2.809 -0.706 -1.521
H -4.257 1.187 1.052
H -5.114 -0.333 1.397
H -3.557 0.039 2.183
H -1.857 -1.254 -1.638
H 0.452 -0.519 -1.961
H -0.121 1.297 0.500
H 1.894 1.632 -1.820
H 1.597 2.822 -0.454
H 2.177 1.013 1.192
H 3.967 -2.099 0.230
H 2.701 -1.663 1.407
H 4.139 -0.664 1.274

Rotational constants (GHz): 2.026, 0.375, 0.366

## CC(=O)O/C=C\[C@@H]1C[C@H]1C(C)=O, C9H12O3

24
C9H12O3
C -0.035 -1.211 -2.949
C -0.673 -0.276 -1.969
O -0.237 0.785 -1.619
O -1.837 -0.811 -1.503
C -2.514 -0.127 -0.499
C -2.021 0.025 0.726
C -0.697 -0.460 1.141
C -0.226 -0.334 2.548
C 0.362 0.575 1.501
C 1.725 0.282 0.986
C 2.487 1.446 0.420
O 2.171 -0.849 0.998
H 0.347 -2.076 -2.408
H -0.769 -1.565 -3.668
H 0.783 -0.706 -3.449
H -3.490 0.216 -0.805
H -2.632 0.557 1.443
H -0.295 -1.300 0.591
H 0.428 -1.110 2.917
H -0.893 0.118 3.266
H 0.043 1.607 1.483
H 2.594 2.222 1.179
H 1.915 1.868 -0.406
H 3.464 1.123 0.076

Rotational constants (GHz): 1.252, 0.765, 0.573

## CC(=O)O/C=C/[C@@H]1C[C@@H]1C(F)(F)F, C8H9F3O2

22
C8H9F3O2
C 1.236 2.013 -3.771
C 0.661 0.773 -3.163
O 0.412 -0.249 -3.740
O 0.449 0.959 -1.831
C -0.065 -0.110 -1.125
C -0.327 0.031 0.170
C -0.885 -1.083 0.959
C -1.832 -0.828 2.103
C -0.465 -1.376 2.382
C 0.543 -0.547 3.100
F 0.336 0.771 2.966
F 1.787 -0.794 2.672
F 0.525 -0.810 4.414
H 1.416 1.846 -4.826
H 0.543 2.841 -3.632
H 2.163 2.271 -3.264
H -0.217 -1.011 -1.700
H -0.139 0.981 0.650
H -1.080 -1.977 0.383
H -2.675 -1.487 2.235
H -2.002 0.205 2.365
H -0.381 -2.418 2.652

Rotational constants (GHz): 1.856, 0.302, 0.284

## CC(=O)O/C=C/[C@@H]1C[C@H]1C(F)(F)F, C8H9F3O2

22
C8H9F3O2
C -2.077 -3.700 1.715
C -0.889 -2.817 1.499
O 0.158 -2.882 2.080
O -1.158 -1.900 0.527
C -0.148 -1.017 0.206
C -0.360 -0.095 -0.725
C 0.668 0.891 -1.126
C 1.739 1.346 -0.180
C 0.619 2.278 -0.540
C 0.893 3.449 -1.415
F 1.817 3.182 -2.347
F -0.211 3.851 -2.059
F 1.335 4.501 -0.713
H -1.841 -4.443 2.468
H -2.925 -3.098 2.033
H -2.348 -4.183 0.778
H 0.772 -1.155 0.752
H -1.320 -0.059 -1.225
H 0.960 0.859 -2.167
H 2.712 1.555 -0.597
H 1.738 0.961 0.827
H -0.134 2.477 0.208

Rotational constants (GHz): 2.564, 0.249, 0.242

## CC(=O)O/C=C\[C@@H]1C[C@@H]1C(F)(F)F, C8H9F3O2

22
C8H9F3O2
C -0.303 -1.122 3.867
C -1.282 -0.721 2.809
O -2.477 -0.733 2.909
O -0.621 -0.317 1.687
C -1.395 0.097 0.620
C -0.813 0.516 -0.501
C 0.647 0.597 -0.690
C 1.246 1.639 -1.599
C 1.328 0.194 -1.979
C 0.571 -0.321 -3.155
F 1.341 -0.320 -4.252
F -0.517 0.407 -3.444
F 0.162 -1.582 -2.969
H 0.414 -1.833 3.463
H 0.250 -0.243 4.194
H -0.836 -1.554 4.706
H -2.459 0.048 0.777
H -1.466 0.824 -1.303
H 1.222 0.350 0.189
H 0.550 2.248 -2.156
H 2.155 2.132 -1.293
H 2.281 -0.304 -1.880

Rotational constants (GHz): 1.903, 0.311, 0.304

## CC(=O)O/C=C\[C@@H]1C[C@H]1C(F)(F)F, C8H9F3O2

22
C8H9F3O2
C 3.177 0.295 0.838
C 2.052 0.031 1.787
O 2.148 -0.238 2.951
O 0.857 0.153 1.137
C -0.286 -0.022 1.885
C -1.477 0.071 1.298
C -1.679 0.358 -0.142
C -2.477 -0.586 -0.999
C -0.988 -0.500 -1.161
C -0.416 0.133 -2.379
F 0.821 0.601 -2.159
F -1.154 1.163 -2.814
F -0.322 -0.739 -3.393
H 3.177 1.352 0.576
H 3.034 -0.270 -0.080
H 4.116 0.034 1.312
H -0.127 -0.228 2.931
H -2.346 -0.051 1.931
H -1.773 1.403 -0.408
H -2.859 -1.484 -0.538
H -3.091 -0.158 -1.775
H -0.388 -1.318 -0.795

Rotational constants (GHz): 1.269, 0.485, 0.382